**Reaction thermochemistry, computed (gas phase, 298.15 K, ±3 kJ/mol)**

| reaction | type | reaction enthalpy (kJ/mol) |
| --- | --- | --- |
| COCC=NCSC + hydrogen peroxide (OO) ⇌ COCC=NCS(C)=O + water (O) | oxidation of the sulfur atom with hydrogen peroxide | -226 |
| CCC(=O)N(C)CSC + hydrogen peroxide (OO) ⇌ CCC(=O)N(C)CS(C)=O + water (O) | oxidation of the sulfur atom with hydrogen peroxide | -219 |
| COCNC(=O)CSC + chlorine (ClCl) ⇌ COC(Cl)NC(=O)CSC + hydrogen chloride (Cl) | chlorination of a saturated carbon | -135 |
| C#CC(CC)CF + chlorine (ClCl) ⇌ C#CC(CF)C(C)Cl + hydrogen chloride (Cl) | chlorination of a saturated carbon | -127 |